Bond dissociation enthalpy by substituent (calculated, isolated molecules, 298.15 K, from a machine-learned potential, ±0.5 kcal/mol)

| substituent | molecule | product | bond dissociation enthalpy (kcal/mol) |
| --- | --- | --- | --- |
| H | NC(=O)c1ccc[nH]1 | NC(=O)C1=CC=C[N]1 + [H] | 95.3 |
| phenoxy | NC(=O)c1ccc(Oc2ccccc2)[nH]1 | NC(=O)C1=CC=C(Oc2ccccc2)[N]1 + [H] | 83.6 |
| carboxy | NC(=O)c1ccc(C(=O)O)[nH]1 | NC(=O)C1=CC=C(C(=O)O)[N]1 + [H] | 99.5 |
| vinyl | C=Cc1ccc(C(N)=O)[nH]1 | C=CC1=CC=C(C(N)=O)[N]1 + [H] | 89.2 |
| dimethylamino | CN(C)c1ccc(C(N)=O)[nH]1 | CN(C)C1=CC=C(C(N)=O)[N]1 + [H] | 76.6 |
| trifluoromethyl | NC(=O)c1ccc(C(F)(F)F)[nH]1 | NC(=O)C1=CC=C(C(F)(F)F)[N]1 + [H] | 96.6 |
| benzyl | NC(=O)c1ccc(Cc2ccccc2)[nH]1 | NC(=O)C1=CC=C(Cc2ccccc2)[N]1 + [H] | 92.2 |